Tautomeric equilibria (calculated, gas phase, 298.15 K, from a machine-learned potential, ±2 kJ/mol)

tautomer A,tautomer B,ΔH (A to B) (kJ/mol),ΔG (A to B) (kJ/mol),B at equilibrium (%)
C=CC1CC(C(=O)OC)C(=O)O1,C=CC1CC(=C(O)OC)C(=O)O1,44,47,<1
C=CC1CC(C(=O)OC)C(=O)O1,C=CC1CC(C(=O)OC)=C(O)O1,39,41,<1
C=CCNC(=O)C(N)CC,C=CCNC(O)C(N)=CC,102,101,<1
C=CCNC(=O)C(N)CC,C=CCN=C(O)C(N)CC,54,56,<1
C=CCNC(=O)C(N)CC,C=CCNC(O)=C(N)CC,108,105,<1
C=CCNC(=O)C(N)CC,C=CCNC(O)C(=N)CC,86,87,<1
NC(=O)N1CCC(O)CC1=O,N=C(O)N1CCC(O)CC1=O,56,59,<1
NC(=O)N1CCC(O)CC1=O,N=C(O)N1CCC(O)C=C1O,160,160,<1
NC(=O)N1CCC(O)CC1=O,NC(=O)N1CCC(O)C=C1O,78,78,<1